Reaction enthalpies from bond strengths (calculated, gas phase, 298.15 K, bond dissociation enthalpies in kJ/mol, machine-learned potential, ±2 kJ/mol):

Cc1nc([N+](=O)[O-])c[nH]1 + Cl → CCl + O=[N+]([O-])c1c[nH]cn1: ΔH 55 kJ/mol
  broken: C-C in Cc1nc([N+](=O)[O-])c[nH]1 468, Cl-H in Cl 431
  formed: C-Cl in CCl 350, C-H in O=[N+]([O-])c1c[nH]cn1 494

Clc1c[nH]c(C2CC2)n1 + N → NCl + c1c[nH]c(C2CC2)n1: ΔH 122 kJ/mol
  broken: Cl-C in Clc1c[nH]c(C2CC2)n1 420, N-H in N 449
  formed: Cl-N in NCl 256, C-H in c1c[nH]c(C2CC2)n1 491

Clc1c[nH]c(Cl)n1 + Br → Clc1nc(Br)c[nH]1 + Cl: ΔH -3 kJ/mol
  broken: C-Cl in Clc1c[nH]c(Cl)n1 418, Br-H in Br 365
  formed: C-Br in Clc1nc(Br)c[nH]1 355, Cl-H in Cl 431

FC(F)(F)c1c[nH]c(-c2ccccc2)n1 + [H][H] → c1ccccc1 + FC(F)(F)c1c[nH]cn1: ΔH -3 kJ/mol
  broken: C-C in FC(F)(F)c1c[nH]c(-c2ccccc2)n1 526, H-H in [H][H] 435
  formed: C-H in c1ccccc1 471, C-H in FC(F)(F)c1c[nH]cn1 493